Conformers, computed (isolated molecules, atoms numbered as in the SMILES, hydrogens last, ±0.4 kJ/mol)

CS[C@H]1S[C@H]2[C@H]1C[C@@H](OC(F)(F)F)[C@@H](O)[C@H]2C(=O)c1cnncn1

conformer,shape,ΔE (kJ/mol)
1,C1-S2-C3-S4 68°; C7-C8-O9-C10 -103°; C8-O9-C10-F11 175°; C8-C14-O15-H35 66°; C14-C16-C17-O18 10°; S4 on C5 equatorial; C3 on C6 equatorial; O9 on C8 axial; O15 on C14 equatorial; C17 on C16 axial; hydrogen bond O15-H···O18 2.17 Å,0.00
2,C1-S2-C3-S4 178°; C7-C8-O9-C10 -71°; C8-O9-C10-F11 82°; C8-C14-O15-H35 65°; C14-C16-C17-O18 9°; S4 on C5 equatorial; C3 on C6 equatorial; O9 on C8 axial; O15 on C14 equatorial; C17 on C16 axial; hydrogen bond O15-H···O18 2.18 Å,7.87
3,C1-S2-C3-S4 68°; C7-C8-O9-C10 -133°; C8-O9-C10-F11 -57°; C8-C14-O15-H35 174°; C14-C16-C17-O18 5°; hydrogen bond O15-H···O18 1.94 Å,10.31
4,C1-S2-C3-S4 66°; C7-C8-O9-C10 -132°; C8-O9-C10-F11 62°; C8-C14-O15-H35 -59°; C14-C16-C17-O18 106°,19.06

CS[C@H]1S[C@@H]2[C@H]1C[C@H](OC(F)(F)F)[C@H](O)[C@H]2C(=O)c1cnncn1

conformer,shape,ΔE (kJ/mol)
1,C1-S2-C3-S4 169°; C7-C8-O9-C10 99°; C8-O9-C10-F11 64°; C8-C14-O15-H35 -54°; C14-C16-C17-O18 89°,0.00
2,C1-S2-C3-S4 75°; C7-C8-O9-C10 109°; C8-O9-C10-F11 -177°; C8-C14-O15-H35 55°; C14-C16-C17-O18 25°,1.82
3,C1-S2-C3-S4 73°; C7-C8-O9-C10 111°; C8-O9-C10-F11 -178°; C8-C14-O15-H35 57°; C14-C16-C17-O18 100°,2.47
4,C1-S2-C3-S4 168°; C7-C8-O9-C10 134°; C8-O9-C10-F11 -62°; C8-C14-O15-H35 -73°; C14-C16-C17-O18 23°,4.26
5,C1-S2-C3-S4 75°; C7-C8-O9-C10 105°; C8-O9-C10-F11 63°; C8-C14-O15-H35 170°; C14-C16-C17-O18 13°; hydrogen bond O15-H···O18 2.12 Å,5.95

CS[C@H]1S[C@H](Sc2ccccn2)[C@@H]2CCC[C@H]2S1

conformer,shape,ΔE (kJ/mol)
1,C1-S2-C3-S4 -64°; S4-C5-S6-C7 72°; C5-S6-C7-C8 -166°; S2 on C3 equatorial; S6 on C5 axial; C14 on C13 equatorial; C16 on C17 equatorial,0.00
2,C1-S2-C3-S4 -64°; S4-C5-S6-C7 140°; C5-S6-C7-C8 176°; S2 on C3 equatorial; S6 on C5 axial; C14 on C13 equatorial; C16 on C17 equatorial,2.97
3,C1-S2-C3-S4 157°; S4-C5-S6-C7 73°; C5-S6-C7-C8 -168°; S2 on C3 equatorial; S6 on C5 axial; C14 on C13 equatorial; C16 on C17 equatorial,5.20
4,C1-S2-C3-S4 156°; S4-C5-S6-C7 72°; C5-S6-C7-C8 -166°; S2 on C3 equatorial; S6 on C5 axial; C14 on C13 equatorial; C16 on C17 equatorial,5.22
5,C1-S2-C3-S4 77°; S4-C5-S6-C7 136°; C5-S6-C7-C8 -179°; S2 on C3 equatorial; S6 on C5 axial; C14 on C13 equatorial; C16 on C17 equatorial,6.32

CS[C@H]1SC[C@H](/C=N/O)[C@@H]1S(=O)(=O)CC(F)F

conformer,shape,ΔE (kJ/mol)
1,C1-S2-C3-S4 -60°; C5-C6-C7-N8 3°; C7-N8-O9-H26 178°; C6-C10-S11-O12 -89°; C10-S11-C14-C15 -79°,0.00
2,C1-S2-C3-S4 64°; C5-C6-C7-N8 111°; C7-N8-O9-H26 -177°; C6-C10-S11-O12 -83°; C10-S11-C14-C15 -78°,8.04
3,C1-S2-C3-S4 68°; C5-C6-C7-N8 7°; C7-N8-O9-H26 179°; C6-C10-S11-O12 -90°; C10-S11-C14-C15 -77°,8.80
4,C1-S2-C3-S4 70°; C5-C6-C7-N8 -103°; C7-N8-O9-H26 176°; C6-C10-S11-O12 24°; C10-S11-C14-C15 -78°,14.24
5,C1-S2-C3-S4 -70°; C5-C6-C7-N8 -106°; C7-N8-O9-H26 -179°; C6-C10-S11-O12 12°; C10-S11-C14-C15 162°,17.77

CS[C@H]1SC[C@@H](/C=N/O)[C@H]1S(=O)(=O)CC(F)F

conformer,shape,ΔE (kJ/mol)
1,C1-S2-C3-S4 62°; C5-C6-C7-N8 -121°; C7-N8-O9-H26 -179°; C6-C10-S11-O12 54°; C10-S11-C14-C15 -73°,0.00
2,C1-S2-C3-S4 59°; C5-C6-C7-N8 -17°; C7-N8-O9-H26 -178°; C6-C10-S11-O12 -72°; C10-S11-C14-C15 72°,4.12
3,C1-S2-C3-S4 -55°; C5-C6-C7-N8 -126°; C7-N8-O9-H26 179°; C6-C10-S11-O12 -165°; C10-S11-C14-C15 -70°,8.80
4,C1-S2-C3-S4 152°; C5-C6-C7-N8 -127°; C7-N8-O9-H26 -180°; C6-C10-S11-O12 79°; C10-S11-C14-C15 73°,10.34
5,C1-S2-C3-S4 -57°; C5-C6-C7-N8 -13°; C7-N8-O9-H26 -179°; C6-C10-S11-O12 54°; C10-S11-C14-C15 -71°,13.46

CS[C@H]1SCC[C@H]1OC(F)(F)F

conformer,shape,ΔE (kJ/mol)
1,C1-S2-C3-S4 164°; C6-C7-O8-C9 -143°; C7-O8-C9-F10 65°,0.00
2,C1-S2-C3-S4 -53°; C6-C7-O8-C9 -104°; C7-O8-C9-F10 -63°,1.00
3,C1-S2-C3-S4 60°; C6-C7-O8-C9 -154°; C7-O8-C9-F10 -177°,1.34
4,C1-S2-C3-S4 -63°; C6-C7-O8-C9 -147°; C7-O8-C9-F10 -53°,5.23
5,C1-S2-C3-S4 69°; C6-C7-O8-C9 -103°; C7-O8-C9-F10 177°,5.69